**Conformers, computed (isolated molecules, atoms numbered as in the SMILES, hydrogens last, machine-learned potential, ±0.1 kcal/mol)**

COC(=O)c1ccc2c(c1)CCS[C@H]2C(C)(C)CN:

| conformer | shape | ΔE (kcal/mol) |
| --- | --- | --- |
| 1 | C1-O2-C3-O4 0°; O2-C3-C5-C6 2°; S13-C14-C15-C16 69°; C14-C15-C18-N19 59°; C15-C18-N19-H39 71° | 0.00 |
| 2 | C1-O2-C3-O4 0°; O2-C3-C5-C6 2°; S13-C14-C15-C16 -171°; C14-C15-C18-N19 -55°; C15-C18-N19-H39 -52° | 1.14 |
| 3 | C1-O2-C3-O4 0°; O2-C3-C5-C6 -178°; S13-C14-C15-C16 -174°; C14-C15-C18-N19 -178°; C15-C18-N19-H39 -63° | 2.11 |
| 4 | C1-O2-C3-O4 0°; O2-C3-C5-C6 3°; S13-C14-C15-C16 -172°; C14-C15-C18-N19 -180°; C15-C18-N19-H39 60° | 2.21 |
| 5 | C1-O2-C3-O4 0°; O2-C3-C5-C6 180°; S13-C14-C15-C16 -53°; C14-C15-C18-N19 76°; C15-C18-N19-H39 -50° | 2.27 |

C#Cc1cccc(NC(=O)[C@H](O)B(O)O)c1:

| conformer | shape | ΔE (kcal/mol) |
| --- | --- | --- |
| 1 | C6-C7-N8-C9 -5°; C7-N8-C9-O10 1°; N8-C9-C11-O12 24°; C9-C11-O12-H23 78°; C9-C11-B13-O14 132°; hydrogen bond N8-H···O12 2.17 Å; hydrogen bond O14-H···O12 2.12 Å | 0.00 |
| 2 | C6-C7-N8-C9 -166°; C7-N8-C9-O10 -2°; N8-C9-C11-O12 -163°; C9-C11-O12-H23 -13°; C9-C11-B13-O14 -46°; hydrogen bond O12-H···O10 2.03 Å; hydrogen bond O15-H···O12 2.14 Å | 1.59 |
| 3 | C6-C7-N8-C9 0°; C7-N8-C9-O10 -1°; N8-C9-C11-O12 178°; C9-C11-O12-H23 6°; C9-C11-B13-O14 -69°; hydrogen bond N8-H···O14 2.14 Å; hydrogen bond O12-H···O10 1.96 Å | 3.18 |
| 4 | C6-C7-N8-C9 -179°; C7-N8-C9-O10 0°; N8-C9-C11-O12 179°; C9-C11-O12-H23 6°; C9-C11-B13-O14 -68°; hydrogen bond N8-H···O14 2.14 Å; hydrogen bond O12-H···O10 1.96 Å | 3.54 |